Deprotonation enthalpies (computed, isolated molecules, 298.15 K, from a machine-learned potential, ±0.5 kcal/mol):

CCC(=O)N(C)CC(C)C:

ion formed: atom, deprotonation enthalpy (kcal/mol)
- C[CH-]C(=O)N(C)CC(C)C: C, 375.9

CCC(=O)N(C)CC(F)(F)F:

- C[CH-]C(=O)N(C)CC(F)(F)F: C, 369.2

CCC(=O)N(C)CC1CC1:

- C[CH-]C(=O)N(C)CC1CC1: C, 375.3

CCC(=O)N(C)CCN:

- C[CH-]C(=O)N(C)CCN: C, 372.6
- CCC(=O)N(C)CC[NH-]: N, 385.7

CCC(=O)N(C)CCO:

- CCC(=O)N(C)CC[O-]: O, 364.9
- C[CH-]C(=O)N(C)CCO: C, 366.4

CCC(=O)N(C)CCOC:

- C[CH-]C(=O)N(C)CCOC: C, 375.6

CCC(=O)N(C)CCc1ccccc1:

- C[CH-]C(=O)N(C)CCc1ccccc1: C, 373.8

CCC(=O)N(C)CN:

- C[CH-]C(=O)N(C)CN: C, 372.3
- CCC(=O)N(C)C[NH-]: N, 379.8

CCC(=O)N(C)CN(C)C:

- C[CH-]C(=O)N(C)CN(C)C: C, 373.9

CCC(=O)N(C)CNC(C)=O:

- CCC(=O)N(C)C[N-]C(C)=O: N, 351.2
- C[CH-]C(=O)N(C)CNC(C)=O: C, 366.9
- [CH2-]C(=O)NCN(C)C(=O)CC: C, 370.1

CCC(=O)N(C)CS:

- CCC(=O)N(C)C[S-]: S, 342.6
- C[CH-]C(=O)N(C)CS: C, 368.7